## Conformers (computed, isolated molecules, atoms numbered as in the SMILES, hydrogens last, ±0.4 kJ/mol)

### NC(=O)CSCc1ccco1

conformer: shape | relative energy (kJ/mol)
1: H12-N1-C2-O3 -166°; N1-C2-C4-S5 -28°; C2-C4-S5-C6 -77°; C4-S5-C6-C7 62°; S5-C6-C7-C8 -104° | 0.00
2: H12-N1-C2-O3 5°; N1-C2-C4-S5 45°; C2-C4-S5-C6 60°; C4-S5-C6-C7 63°; S5-C6-C7-C8 -95° | 1.89
3: H12-N1-C2-O3 9°; N1-C2-C4-S5 19°; C2-C4-S5-C6 82°; C4-S5-C6-C7 -63°; S5-C6-C7-C8 -93° | 3.36

### NC(=O)CSCc1ccncc1

1: H13-N1-C2-O3 -167°; N1-C2-C4-S5 -46°; C2-C4-S5-C6 -61°; C4-S5-C6-C7 -65°; S5-C6-C7-C8 98° | 0.00
2: H13-N1-C2-O3 -165°; N1-C2-C4-S5 -32°; C2-C4-S5-C6 -77°; C4-S5-C6-C7 69°; S5-C6-C7-C8 -101° | 1.46
3: H13-N1-C2-O3 177°; N1-C2-C4-S5 31°; C2-C4-S5-C6 67°; C4-S5-C6-C7 -178°; S5-C6-C7-C8 -82° | 7.89
4: H13-N1-C2-O3 7°; N1-C2-C4-S5 179°; C2-C4-S5-C6 -59°; C4-S5-C6-C7 -47°; S5-C6-C7-C8 -68° | 9.78

### NCCSCC(N)=O

1: H9-N1-C2-C3 179°; N1-C2-C3-S4 -62°; C2-C3-S4-C5 -67°; C3-S4-C5-C6 -61°; S4-C5-C6-N7 -39° | 0.00
2: H9-N1-C2-C3 56°; N1-C2-C3-S4 54°; C2-C3-S4-C5 68°; C3-S4-C5-C6 -87°; S4-C5-C6-N7 -2°; hydrogen bond N7-H···N1 2.19 Å | 0.10
3: H9-N1-C2-C3 173°; N1-C2-C3-S4 62°; C2-C3-S4-C5 -77°; C3-S4-C5-C6 -51°; S4-C5-C6-N7 -72° | 1.63
4: H9-N1-C2-C3 -63°; N1-C2-C3-S4 -179°; C2-C3-S4-C5 -66°; C3-S4-C5-C6 -55°; S4-C5-C6-N7 -50° | 3.73
5: H9-N1-C2-C3 -180°; N1-C2-C3-S4 69°; C2-C3-S4-C5 -172°; C3-S4-C5-C6 -68°; S4-C5-C6-N7 -30° | 5.02

18
NCCSCC(N)=O conformer 1, 0.00 kJ/mol
N 2.1583 -0.5975 1.7628
C 0.7789 -0.9253 1.4276
C 0.6360 -1.1156 -0.0711
S 1.0304 0.3611 -1.0444
C -0.3281 1.4357 -0.5431
C -1.7242 0.9331 -0.8769
N -1.8559 0.3243 -2.0794
O -2.6529 1.1220 -0.1155
H 2.2580 -0.4583 2.7586
H 2.4214 0.2692 1.3103
H 0.5245 -1.8718 1.9069
H 0.0447 -0.1885 1.7733
H -0.3723 -1.4439 -0.3252
H 1.3446 -1.8689 -0.4137
H -0.1668 2.3758 -1.0720
H -0.3031 1.6418 0.5233
H -1.0388 0.0547 -2.5971
H -2.7548 -0.0476 -2.3243

18
NCCSCC(N)=O conformer 2, 0.10 kJ/mol
N -0.8195 1.8197 0.4014
C -1.1959 0.4905 0.8762
C -1.6401 -0.4016 -0.2712
S -0.4840 -0.5810 -1.6481
C 0.8580 -1.5029 -0.8773
C 1.9730 -0.7488 -0.1604
N 1.9170 0.5981 -0.1684
O 2.8755 -1.3871 0.3535
H -1.5835 2.2390 -0.1135
H -0.6275 2.4285 1.1858
H -2.0093 0.5069 1.6101
H -0.3283 0.0513 1.3710
H -1.8941 -1.3910 0.1100
H -2.5410 0.0083 -0.7326
H 1.3407 -2.0618 -1.6780
H 0.4556 -2.2395 -0.1822
H 2.6311 1.0793 0.3476
H 1.0722 1.0921 -0.4242

18
NCCSCC(N)=O conformer 3, 1.63 kJ/mol
N -0.1272 -0.8691 -1.8787
C -0.8531 -1.6991 -0.9252
C -0.7897 -1.1185 0.4768
S -1.5222 0.5223 0.6905
C -0.2461 1.5911 -0.0289
C 1.1157 1.2799 0.5510
N 1.3058 1.6720 1.8392
O 1.9790 0.7114 -0.0947
H -0.0831 -1.3223 -2.7802
H 0.8245 -0.7091 -1.5663
H -0.4729 -2.7275 -0.8616
H -1.8953 -1.7536 -1.2413
H -1.3531 -1.7551 1.1591
H 0.2410 -1.0948 0.8356
H -0.5486 2.6075 0.2210
H -0.2089 1.4531 -1.1028
H 0.5039 1.8807 2.4057
H 2.1304 1.3312 2.3006

18
NCCSCC(N)=O conformer 4, 3.73 kJ/mol
N -0.7918 -2.7123 -0.7196
C 0.2607 -1.7179 -0.5714
C -0.0837 -0.3506 -1.1538
S 1.2368 0.8767 -0.9981
C 1.2836 1.0550 0.7989
C -0.0544 1.4208 1.4178
N -0.6889 2.4755 0.8459
O -0.4924 0.8189 2.3789
H -1.6212 -2.4312 -0.2142
H -1.0543 -2.8195 -1.6904
H 1.1678 -2.0910 -1.0467
H 0.4731 -1.6206 0.4927
H -0.2615 -0.4316 -2.2272
H -0.9949 0.0416 -0.6965
H 2.0004 1.8533 0.9917
H 1.6349 0.1494 1.2834
H -1.6107 2.6977 1.1744
H -0.4035 2.7859 -0.0658

### NCCSCC=O

1: H8-N1-C2-C3 60°; N1-C2-C3-S4 -60°; C2-C3-S4-C5 -67°; C3-S4-C5-C6 87°; S4-C5-C6-O7 -121° | 0.00
2: H8-N1-C2-C3 63°; N1-C2-C3-S4 -70°; C2-C3-S4-C5 174°; C3-S4-C5-C6 69°; S4-C5-C6-O7 -107° | 0.82
3: H8-N1-C2-C3 -58°; N1-C2-C3-S4 -65°; C2-C3-S4-C5 176°; C3-S4-C5-C6 69°; S4-C5-C6-O7 -107° | 1.05
4: H8-N1-C2-C3 -56°; N1-C2-C3-S4 179°; C2-C3-S4-C5 100°; C3-S4-C5-C6 -63°; S4-C5-C6-O7 107° | 1.39
5: H8-N1-C2-C3 68°; N1-C2-C3-S4 180°; C2-C3-S4-C5 178°; C3-S4-C5-C6 68°; S4-C5-C6-O7 -109° | 3.93

16
NCCSCC=O conformer 1, 0.00 kJ/mol
N 0.9858 -1.5372 -1.1074
C -0.0162 -1.4689 -0.0517
C -1.2331 -0.7005 -0.5327
S -0.9260 1.0128 -1.0363
C -0.4932 1.7709 0.5504
C 0.9784 1.6234 0.8252
O 1.4355 1.0600 1.7890
H 1.2657 -0.6005 -1.3722
H 1.8144 -2.0116 -0.7765
H -0.3418 -2.4853 0.1767
H 0.3482 -1.0308 0.8828
H -2.0135 -0.6966 0.2277
H -1.6304 -1.1677 -1.4338
H -0.7298 2.8306 0.4456
H -1.0813 1.3454 1.3615
H 1.6373 2.0561 0.0517

16
NCCSCC=O conformer 2, 0.82 kJ/mol
N -2.3262 1.3298 0.3879
C -0.9136 1.6506 0.5646
C -0.0452 0.6466 -0.1711
S -0.1478 -0.9602 0.6643
C 0.7907 -1.9579 -0.5161
C 2.2233 -1.5152 -0.4384
O 2.7675 -0.8590 -1.2934
H -2.5345 0.4246 0.7901
H -2.9035 2.0056 0.8685
H -0.7340 2.6322 0.1260
H -0.5952 1.7001 1.6128
H 0.9920 0.9773 -0.1897
H -0.4040 0.5301 -1.1932
H 0.3992 -1.8366 -1.5239
H 0.6881 -2.9915 -0.1877
H 2.7432 -1.7767 0.4991

16
NCCSCC=O conformer 3, 1.05 kJ/mol
N -1.7420 0.7714 2.1062
C -1.6780 -0.2665 1.0885
C -0.3317 -0.4477 0.3919
S 0.0559 1.0380 -0.5694
C 1.7014 0.5787 -1.1632
C 1.5304 -0.5426 -2.1468
O 1.8202 -1.6902 -1.9085
H -1.0608 0.5921 2.8326
H -1.5080 1.6722 1.7096
H -2.4449 -0.0593 0.3410
H -1.9439 -1.2152 1.5549
H -0.3587 -1.3120 -0.2719
H 0.4600 -0.6010 1.1272
H 2.3422 0.2773 -0.3374
H 2.1037 1.4640 -1.6542
H 1.0543 -0.2592 -3.1008

16
NCCSCC=O conformer 4, 1.39 kJ/mol
N 2.5681 -0.1713 0.6126
C 1.1509 -0.3119 0.9106
C 0.3438 -0.9927 -0.1922
S -1.4199 -1.1736 0.2010
C -2.0994 0.2222 -0.7324
C -1.5362 1.4942 -0.1741
O -0.7073 2.1607 -0.7472
H 2.9856 -1.0696 0.4087
H 2.7032 0.4131 -0.2017
H 1.0432 -0.8814 1.8339
H 0.7451 0.6799 1.1034
H 0.7237 -1.9999 -0.3654
H 0.4263 -0.4398 -1.1287
H -1.8657 0.1314 -1.7906
H -3.1768 0.1774 -0.5757
H -1.8847 1.7612 0.8378

### NCCSCCCO

1: H9-N1-C2-C3 -175°; N1-C2-C3-S4 73°; C2-C3-S4-C5 -75°; C3-S4-C5-C6 -60°; S4-C5-C6-C7 -58° | 0.00
2: H9-N1-C2-C3 -64°; N1-C2-C3-S4 -59°; C2-C3-S4-C5 -66°; C3-S4-C5-C6 -67°; S4-C5-C6-C7 -180° | 0.93
3: H9-N1-C2-C3 -62°; N1-C2-C3-S4 -59°; C2-C3-S4-C5 -71°; C3-S4-C5-C6 -176°; S4-C5-C6-C7 -65° | 0.94
4: H9-N1-C2-C3 61°; N1-C2-C3-S4 -63°; C2-C3-S4-C5 -77°; C3-S4-C5-C6 -77°; S4-C5-C6-C7 -70° | 1.59
5: H9-N1-C2-C3 55°; N1-C2-C3-S4 -67°; C2-C3-S4-C5 168°; C3-S4-C5-C6 -75°; S4-C5-C6-C7 -65° | 3.63

### NCCSCO

1: H7-N1-C2-C3 173°; N1-C2-C3-S4 -74°; C2-C3-S4-C5 80°; C3-S4-C5-O6 -81°; S4-C5-O6-H15 57°; hydrogen bond O6-H···N1 1.88 Å | 0.00
2: H7-N1-C2-C3 -160°; N1-C2-C3-S4 -54°; C2-C3-S4-C5 98°; C3-S4-C5-O6 -77°; S4-C5-O6-H15 50°; hydrogen bond O6-H···N1 1.97 Å | 3.15
3: H7-N1-C2-C3 164°; N1-C2-C3-S4 -87°; C2-C3-S4-C5 51°; C3-S4-C5-O6 51°; S4-C5-O6-H15 -81°; hydrogen bond O6-H···N1 1.95 Å | 12.02
4: H7-N1-C2-C3 54°; N1-C2-C3-S4 -62°; C2-C3-S4-C5 -79°; C3-S4-C5-O6 -65°; S4-C5-O6-H15 -54° | 13.80
5: H7-N1-C2-C3 73°; N1-C2-C3-S4 -79°; C2-C3-S4-C5 72°; C3-S4-C5-O6 -85°; S4-C5-O6-H15 -53°; hydrogen bond N1-H···O6 2.07 Å | 14.77

15
NCCSCO conformer 1, 0.00 kJ/mol
N 1.2101 -0.6996 0.6264
C 1.2699 -0.1845 -0.7452
C 0.2249 0.8960 -0.9757
S -1.4836 0.3220 -1.1147
C -1.9441 0.0816 0.6242
O -1.5228 -1.1113 1.2046
H 1.8280 -1.4935 0.7299
H 1.5395 0.0058 1.2741
H 1.0782 -1.0137 -1.4242
H 2.2553 0.2273 -0.9875
H 0.2810 1.6581 -0.1941
H 0.4324 1.3933 -1.9229
H -1.5857 0.9605 1.1702
H -3.0316 0.0886 0.6270
H -0.5517 -1.1304 1.1078

15
NCCSCO conformer 2, 3.15 kJ/mol
N 0.5382 1.4929 0.0215
C 0.8140 0.6857 -1.1699
C 0.1120 -0.6619 -1.0929
S 0.4746 -1.5964 0.4180
C -0.9845 -1.1658 1.4088
O -0.9826 0.1029 1.9889
H 0.7231 2.4687 -0.1653
H 1.1681 1.2123 0.7640
H 1.8841 0.5245 -1.3244
H 0.4347 1.2214 -2.0410
H -0.9695 -0.5305 -1.1423
H 0.4145 -1.2822 -1.9357
H -1.8539 -1.3202 0.7635
H -1.0089 -1.8971 2.2134
H -0.7640 0.7456 1.2934

15
NCCSCO conformer 3, 12.02 kJ/mol
N 0.6161 0.5937 1.2462
C -0.8162 0.5129 0.9149
C -1.1279 -0.7869 0.1844
S -0.9287 -0.7685 -1.6146
C 0.7538 -0.0870 -1.7801
O 1.7222 -0.7336 -1.0167
H 0.8670 1.5421 1.4923
H 0.8061 0.0298 2.0653
H -1.0713 1.3612 0.2810
H -1.4415 0.5741 1.8105
H -0.5274 -1.5962 0.6026
H -2.1752 -1.0513 0.3260
H 0.9896 -0.2119 -2.8347
H 0.7188 0.9795 -1.5509
H 1.6145 -0.3580 -0.1262

15
NCCSCO conformer 4, 13.80 kJ/mol
N -1.5410 1.3371 -1.3097
C -1.3361 0.0519 -0.6613
C -0.6898 0.1038 0.7199
S 0.9741 0.8191 0.7077
C 1.8990 -0.6051 0.1006
O 1.8969 -1.7035 0.9797
H -0.6652 1.8450 -1.3366
H -2.1860 1.9008 -0.7710
H -2.3038 -0.4447 -0.5707
H -0.7312 -0.5699 -1.3226
H -1.2744 0.7387 1.3863
H -0.6238 -0.8875 1.1687
H 1.4721 -0.9631 -0.8327
H 2.9055 -0.2300 -0.0936
H 2.2036 -1.3927 1.8354